Conformers, calculated (gas phase, atoms numbered as in the SMILES, hydrogens last, machine-learned potential, ±0.1 kcal/mol)

**O=C(O)[C@@H]1[C@H](Cl)OCCN[C@@H]1C(F)F**

conformer,shape,relative energy (kcal/mol)
1,O1-C2-O3-H15 -1°; O1-C2-C4-C5 73°; N10-C11-C12-F13 173°; hydrogen bond N10-H···O1 2.18 Å,0.00
2,O1-C2-O3-H15 -3°; O1-C2-C4-C5 75°; N10-C11-C12-F13 67°; hydrogen bond N10-H···O1 2.13 Å,2.62
3,O1-C2-O3-H15 5°; O1-C2-C4-C5 13°; N10-C11-C12-F13 180°,4.75
4,O1-C2-O3-H15 -179°; O1-C2-C4-C5 74°; N10-C11-C12-F13 173°; hydrogen bond N10-H···O1 2.14 Å,4.91
5,O1-C2-O3-H15 -174°; O1-C2-C4-C5 -156°; N10-C11-C12-F13 59°; hydrogen bond O3-H···O7 1.89 Å,6.34

**O=C(O)[C@H]1[C@@H](C(F)F)NCCO[C@@H]1Cl**

conformer,shape,relative energy (kcal/mol)
1,O1-C2-O3-H15 172°; O1-C2-C4-C5 171°; C4-C5-C6-F7 179°; hydrogen bond O3-H···N9 1.72 Å,0.00
2,O1-C2-O3-H15 -1°; O1-C2-C4-C5 7°; C4-C5-C6-F7 -51°,2.21
3,O1-C2-O3-H15 0°; O1-C2-C4-C5 60°; C4-C5-C6-F7 64°,2.98
4,O1-C2-O3-H15 -1°; O1-C2-C4-C5 -84°; C4-C5-C6-F7 -165°,3.62
5,O1-C2-O3-H15 1°; O1-C2-C4-C5 -109°; C4-C5-C6-F7 -174°,3.90

**FC(F)(F)c1ccc(CS)cc1**

conformer,shape,relative energy (kcal/mol)
1,F1-C2-C5-C6 89°; C7-C8-C9-S10 -98°; C8-C9-S10-H17 56°,0.00
2,F1-C2-C5-C6 30°; C7-C8-C9-S10 89°; C8-C9-S10-H17 180°,0.57

**CC(=O)O[SiH2]CC=O**

conformer,shape,relative energy (kcal/mol)
1,C1-C2-O4-Si5 167°; C2-O4-Si5-C6 -60°; O4-Si5-C6-C7 -47°; Si5-C6-C7-O8 83°,0.00
2,C1-C2-O4-Si5 -177°; C2-O4-Si5-C6 72°; O4-Si5-C6-C7 -43°; Si5-C6-C7-O8 97°,0.15
3,C1-C2-O4-Si5 -177°; C2-O4-Si5-C6 -63°; O4-Si5-C6-C7 92°; Si5-C6-C7-O8 84°,0.26
4,C1-C2-O4-Si5 179°; C2-O4-Si5-C6 -180°; O4-Si5-C6-C7 58°; Si5-C6-C7-O8 95°,0.85
5,C1-C2-O4-Si5 176°; C2-O4-Si5-C6 63°; O4-Si5-C6-C7 173°; Si5-C6-C7-O8 3°,1.03

**CC(C)(CCc1ccon1)CS[C@@H]1CC[C@@H]2CCCN[C@@H]21**

conformer,shape,relative energy (kcal/mol)
1,C1-C2-C4-C5 57°; C2-C4-C5-C6 180°; C4-C5-C6-C7 65°; C1-C2-C11-S12 60°; C2-C11-S12-C13 -100°; C15 on C16 axial; C13 on C21 equatorial,0.00
2,C1-C2-C4-C5 -67°; C2-C4-C5-C6 177°; C4-C5-C6-C7 -63°; C1-C2-C11-S12 172°; C2-C11-S12-C13 155°; C15 on C16 axial; C13 on C21 equatorial,0.37
3,C1-C2-C4-C5 179°; C2-C4-C5-C6 179°; C4-C5-C6-C7 175°; C1-C2-C11-S12 55°; C2-C11-S12-C13 169°; C15 on C16 axial; C13 on C21 equatorial,0.62
4,C1-C2-C4-C5 177°; C2-C4-C5-C6 -82°; C4-C5-C6-C7 145°; C1-C2-C11-S12 56°; C2-C11-S12-C13 -92°; C15 on C16 axial; C13 on C21 equatorial,0.84
5,C1-C2-C4-C5 70°; C2-C4-C5-C6 -71°; C4-C5-C6-C7 127°; C1-C2-C11-S12 64°; C2-C11-S12-C13 -172°; C15 on C16 axial; C13 on C21 equatorial,1.77

**CC(C)(CCc1ccon1)CS[C@@H]1CC[C@@H]2CCCN[C@H]21**

conformer,shape,relative energy (kcal/mol)
1,C1-C2-C4-C5 37°; C2-C4-C5-C6 63°; C4-C5-C6-C7 65°; C1-C2-C11-S12 170°; C2-C11-S12-C13 179°; C15 on C16 equatorial; C13 on C21 equatorial,0.00
2,C1-C2-C4-C5 63°; C2-C4-C5-C6 -176°; C4-C5-C6-C7 65°; C1-C2-C11-S12 64°; C2-C11-S12-C13 93°; C15 on C16 equatorial; C13 on C21 equatorial,1.02
3,C1-C2-C4-C5 -67°; C2-C4-C5-C6 175°; C4-C5-C6-C7 62°; C1-C2-C11-S12 -69°; C2-C11-S12-C13 161°; C15 on C16 equatorial; C13 on C21 equatorial,1.38
4,C1-C2-C4-C5 -54°; C2-C4-C5-C6 83°; C4-C5-C6-C7 -146°; C1-C2-C11-S12 62°; C2-C11-S12-C13 95°; C15 on C16 equatorial; C13 on C21 equatorial,2.36
5,C1-C2-C4-C5 -56°; C2-C4-C5-C6 -178°; C4-C5-C6-C7 -61°; C1-C2-C11-S12 -55°; C2-C11-S12-C13 -167°; C15 on C16 equatorial; C13 on C21 equatorial,2.47